# Bonds broken and formed, calculated (isolated molecules, 298.15 K, bond dissociation enthalpies in kJ/mol, machine-learned potential, ±2 kJ/mol)

SCC#CCc1ccccc1 + hydrogen chloride (Cl) → chlorobenzene (Clc1ccccc1) + CC#CCS; broken C-C in SCC#CCc1ccccc1 377.1, Cl-H in hydrogen chloride (Cl) 431.1; formed C-Cl in chlorobenzene (Clc1ccccc1) 405.4, C-H in CC#CCS 379.8; ΔH 808.2 - 785.2 = 23.0 kJ/mol